Bond dissociation enthalpy by substituent (calculated, isolated molecules, 298.15 K, ±2 kJ/mol)

substituent: molecule | product | bond dissociation enthalpy (kJ/mol)
- methylthio: CSc1cccnc1C(C)C | CSc1c[c]cnc1C(C)C + [H] | 473
- 2-thienyl: CC(C)c1ncccc1-c1cccs1 | CC(C)c1nc[c]cc1-c1cccs1 + [H] | 473
- 2-hydroxyethyl: CC(C)c1ncccc1CCO | CC(C)c1nc[c]cc1CCO + [H] | 474
- bromo: CC(C)c1ncccc1Br | CC(C)c1nc[c]cc1Br + [H] | 474
- H: 2-isopropylpyridine, CC(C)c1ccccn1 | CC(C)c1cc[c]cn1 + [H] | 475
- ethynyl: C#Cc1cccnc1C(C)C | C#Cc1c[c]cnc1C(C)C + [H] | 475
- carboxy: CC(C)c1ncccc1C(=O)O | CC(C)c1nc[c]cc1C(=O)O + [H] | 476
- methylsulfonyl: CC(C)c1ncccc1S(C)(=O)=O | CC(C)c1nc[c]cc1S(C)(=O)=O + [H] | 477